Conformers of CP(C)/C=C\[C@H]1C[C@@H]1P(C)C, calculated (gas phase, atoms numbered as in the SMILES, hydrogens last, ±0.4 kJ/mol)

conformer: shape | relative energy (kJ/mol)
1: C1-P2-C4-C5 -133°; C4-C5-C6-C7 151°; C7-C8-P9-C10 -158° | 0.0
2: C1-P2-C4-C5 121°; C4-C5-C6-C7 153°; C7-C8-P9-C10 -158° | 0.1
3: C1-P2-C4-C5 178°; C4-C5-C6-C7 144°; C7-C8-P9-C10 100° | 3.0
4: C1-P2-C4-C5 121°; C4-C5-C6-C7 -107°; C7-C8-P9-C10 95° | 12.8